Reaction enthalpies from bond strengths (computed, gas phase, 298.15 K, bond dissociation enthalpies in kcal/mol, from a machine-learned potential, ±0.5 kcal/mol):

CC(=O)C1CCN(O)C(=O)C1 + O (water) -> O=C(O)C1CCN(O)C(=O)C1 + C (methane): ΔH -10.8 kcal/mol
  broken: C-C in CC(=O)C1CCN(O)C(=O)C1 85.0, O-H in O (water) 118.6
  formed: C-O in O=C(O)C1CCN(O)C(=O)C1 109.7, C-H in C (methane) 104.7